**Calculated geometry (isolated molecules, Å, at the energy minimum)**

16
C5H6F3NO
H -1.1568 -1.1908 0.4902
H 2.8547 0.4434 0.5084
C -0.9002 -0.4344 -0.2363
C 1.0054 0.0733 1.3544
H 2.8619 -0.0166 2.1772
O 0.3869 -0.2771 2.3418
H -1.4268 1.1640 1.1624
F -0.8192 0.1320 -2.5162
H 0.9314 0.6916 -0.7736
F -2.4361 -1.1307 -1.8547
C 0.3222 0.3899 0.0657
N 2.3537 0.2192 1.3451
C -1.0571 0.9903 0.1643
C -1.1482 -0.8363 -1.6478
H -1.3325 1.7033 -0.5961
F -0.4393 -1.9212 -1.9847

Structure: NC(=O)[C@@H]1C[C@H]1C(F)(F)F